Calculated reaction energies (gas phase, 298.15 K, ±4 kJ/mol)

reaction: type | reaction enthalpy (kJ/mol) | ΔG (kJ/mol)
- Cc1ccc2ccc(Cl)nc2c1 + nitric acid, O[N+](=O)[O-] -> Cc1ccc2c([N+](=O)[O-])cc(Cl)nc2c1 + water, O: nitration of the aromatic ring with nitric acid | -101 | -95
- Cc1ccc2ccc(Cl)nc2c1 + chlorine, ClCl -> Cc1cc2nc(Cl)ccc2cc1Cl + hydrogen chloride, Cl: chlorination of the aromatic ring | -123 | -119
- Cc1ccc2ccc(F)cc2n1 + chlorine, ClCl -> Cc1cc(Cl)c2ccc(F)cc2n1 + hydrogen chloride, Cl: chlorination of the aromatic ring | -123 | -121
- Cc1ccc2ccc(F)cc2n1 + chlorine, ClCl -> Fc1ccc2ccc(CCl)nc2c1 + hydrogen chloride, Cl: chlorination of a saturated carbon | -110 | -106
- Cc1ccc2ccc(F)nc2c1 + chlorine, ClCl -> Cc1ccc2c(Cl)cc(F)nc2c1 + hydrogen chloride, Cl: chlorination of the aromatic ring | -120 | -118
- Cc1ccc2ccc(F)nc2c1 + nitric acid, O[N+](=O)[O-] -> Cc1ccc2ccc(F)nc2c1[N+](=O)[O-] + water, O: nitration of the aromatic ring with nitric acid | -101 | -97
- Cc1ccc2ccc(N(C)C)cc2n1 + chlorine, ClCl -> Cc1cc(Cl)c2ccc(N(C)C)cc2n1 + hydrogen chloride, Cl: chlorination of the aromatic ring | -125 | -124
- Cc1ccc2ccc(N(C)C)cc2n1 + nitric acid, O[N+](=O)[O-] -> Cc1ccc2c([N+](=O)[O-])cc(N(C)C)cc2n1 + water, O: nitration of the aromatic ring with nitric acid | -117 | -112
- Cc1ccc2ccc(S(C)(=O)=O)cc2n1 + chlorine, ClCl -> Cc1ccc2cc(Cl)c(S(C)(=O)=O)cc2n1 + hydrogen chloride, Cl: chlorination of the aromatic ring | -105 | -102
- Cc1ccc2ccc(S(C)(=O)=O)cc2n1 + nitric acid, O[N+](=O)[O-] -> Cc1nc2cc(S(C)(=O)=O)ccc2cc1[N+](=O)[O-] + water, O: nitration of the aromatic ring with nitric acid | -106 | -97
- Cc1ccc2ccc(S)nc2c1 + nitric acid, O[N+](=O)[O-] -> Cc1cc([N+](=O)[O-])c2ccc(S)nc2c1 + water, O: nitration of the aromatic ring with nitric acid | -113 | -107
- Cc1ccc2ccc(S)nc2c1 + chlorine, ClCl -> Cc1ccc2cc(Cl)c(S)nc2c1 + hydrogen chloride, Cl: chlorination of the aromatic ring | -118 | -115